Enthalpies of homolysis (calculated, isolated molecules, 298.15 K, machine-learned potential, ±0.02 eV)

**O=Cc1cnc(C(F)(F)F)nc1**

bond: radicals formed | enthalpy of homolysis (eV)
- C-F: O=Cc1cnc([C](F)F)nc1 + fluorine atom, [F] | 4.991
- C-H: O=Cc1[c]nc(C(F)(F)F)nc1 + hydrogen atom, [H] | 4.673
- C-C: O=Cc1cn[c]nc1 + F[C](F)F | 4.451
- C-C: formyl radical, [CH]=O + FC(F)(F)c1nc[c]cn1 | 4.241
- C-H: O=[C]c1cnc(C(F)(F)F)nc1 + hydrogen atom, [H] | 3.961

**O=Cc1cnc(C2CC2)nc1**

- C-C: O=Cc1cn[c]nc1 + [CH]1CC1 | 4.995
- C-H: O=Cc1cnc(C2[CH]C2)nc1 + hydrogen atom, [H] | 4.802
- C-H: O=Cc1[c]nc(C2CC2)nc1 + hydrogen atom, [H] | 4.600
- C-H: O=Cc1cnc([C]2CC2)nc1 + hydrogen atom, [H] | 4.449
- C-C: formyl radical, [CH]=O + [c]1cnc(C2CC2)nc1 | 4.323
- C-H: O=[C]c1cnc(C2CC2)nc1 + hydrogen atom, [H] | 3.939

**O=Cc1cnc(CO)nc1**

- O-H: [O]Cc1ncc(C=O)cn1 + hydrogen atom, [H] | 4.750
- C-H: O=Cc1[c]nc(CO)nc1 + hydrogen atom, [H] | 4.636
- C-C: O=Cc1cn[c]nc1 + [CH2]O | 4.367
- C-C: formyl radical, [CH]=O + OCc1nc[c]cn1 | 4.293
- C-H: O=[C]c1cnc(CO)nc1 + hydrogen atom, [H] | 3.948
- C-O: [CH2]c1ncc(C=O)cn1 + hydroxyl radical, [OH] | 3.667
- C-H: O=Cc1cnc([CH]O)nc1 + hydrogen atom, [H] | 3.376

**O=Cc1cnc(Cc2ccccc2)nc1**

- C-H: O=Cc1cnc(Cc2[c]cccc2)nc1 + hydrogen atom, [H] | 4.903
- C-H: O=Cc1cnc(Cc2cc[c]cc2)nc1 + hydrogen atom, [H] | 4.895
- C-H: O=Cc1cnc(Cc2c[c]ccc2)nc1 + hydrogen atom, [H] | 4.881
- C-H: O=Cc1[c]nc(Cc2ccccc2)nc1 + hydrogen atom, [H] | 4.611
- C-C: formyl radical, [CH]=O + [c]1cnc(Cc2ccccc2)nc1 | 4.294
- C-C: [CH2]c1ncc(C=O)cn1 + phenyl radical, [c]1ccccc1 | 4.013
- C-C: O=Cc1cn[c]nc1 + benzyl radical, [CH2]c1ccccc1 | 3.947
- C-H: O=[C]c1cnc(Cc2ccccc2)nc1 + hydrogen atom, [H] | 3.942
- C-H: O=Cc1cnc([CH]c2ccccc2)nc1 + hydrogen atom, [H] | 3.535

**O=Cc1cnc(Cl)nc1**

- C-H: O=Cc1[c]nc(Cl)nc1 + hydrogen atom, [H] | 4.742
- C-C: formyl radical, [CH]=O + Clc1nc[c]cn1 | 4.293
- C-Cl: O=Cc1cn[c]nc1 + chlorine atom, [Cl] | 4.057
- C-H: O=[C]c1cnc(Cl)nc1 + hydrogen atom, [H] | 3.952

**O=Cc1cnc(O)nc1**

- C-O: O=Cc1cn[c]nc1 + hydroxyl radical, [OH] | 5.186
- C-H: O=Cc1[c]nc(O)nc1 + hydrogen atom, [H] | 4.643
- O-H: [O]c1ncc(C=O)cn1 + hydrogen atom, [H] | 4.571
- C-C: formyl radical, [CH]=O + Oc1nc[c]cn1 | 4.378
- C-H: O=[C]c1cnc(O)nc1 + hydrogen atom, [H] | 3.941

**O=Cc1cnc([N+](=O)[O-])nc1**

- C-H: O=Cc1[c]nc([N+](=O)[O-])nc1 + hydrogen atom, [H] | 4.696
- C-C: formyl radical, [CH]=O + O=[N+]([O-])c1nc[c]cn1 | 4.247
- C-H: O=[C]c1cnc([N+](=O)[O-])nc1 + hydrogen atom, [H] | 3.935
- C-N: O=Cc1cn[c]nc1 + O=[N+][O-] | 2.697

**O=Cc1cncnc1**

- C-H: O=Cc1cn[c]nc1 + hydrogen atom, [H] | 4.743
- C-H: O=Cc1[c]ncnc1 + hydrogen atom, [H] | 4.626
- C-C: formyl radical, [CH]=O + [c]1cncnc1 | 4.248
- C-H: O=[C]c1cncnc1 + hydrogen atom, [H] | 3.945